# Geometry and vibrations, calculated (isolated molecules, Å, at the energy minimum)

## C=C(C)[C@H]1N[C@H]1c1ccncc1, C10H12N2

Frequencies (harmonic, cm-1): 24, 43, 70, 163, 182, 220, 263, 314, 385, 404, 423, 487, 533, 567, 632, 676, 723, 753, 757, 792, 860, 893, 900, 910, 930, 955, 984, 1004, 1006, 1008, 1025, 1071, 1087, 1097, 1105, 1173, 1179, 1225, 1237, 1249, 1281, 1342, 1355, 1399, 1423, 1438, 1447, 1474, 1485, 1506, 1535, 1606, 1650, 1693, 3049, 3119, 3123, 3136, 3139, 3145, 3171, 3173, 3191, 3210, 3234, 3531
Zero-point energy: 126.0 kcal/mol
Entropy at 298.15 K (vibrations below 60 cm^-1 counted as 60): 430.2 J/(mol K)
Rotational constants (GHz): 1.733, 0.637, 0.598

24
C10H12N2
H -1.8544 1.5445 -1.8687
H -1.1960 1.1284 3.5837
C -0.9048 0.3451 2.8957
H -1.2998 0.0288 -3.6003
N 1.8330 1.0808 -0.3649
H -1.3842 0.8490 -0.3150
C 0.4482 -0.4460 1.0875
H 1.9842 -0.2999 -2.0479
H -0.5111 2.2354 -0.9347
C -0.2224 -1.6597 1.2079
H 2.3528 -0.9620 0.2008
C -1.2115 -1.7887 2.1743
N -1.5628 -0.8113 3.0146
C -0.0509 0.4092 -1.9439
C 0.0956 0.5767 1.9597
C 1.2803 0.1316 -1.3454
H 2.8287 1.1952 -0.5058
H 0.0109 -2.4893 0.5540
H 0.5834 1.5381 1.8900
C -1.0082 1.3115 -1.2267
H 0.3630 -0.7778 -3.6421
H -1.7515 -2.7210 2.2789
C 1.5217 -0.2762 0.0742
C -0.3441 -0.1424 -3.1258

## C=C(C)[C@H]1N[C@@H]1c1ccncc1, C10H12N2

Frequencies (harmonic, cm-1): 37, 53, 73, 126, 176, 206, 251, 302, 382, 386, 418, 488, 533, 560, 608, 676, 711, 754, 808, 818, 851, 891, 893, 909, 930, 981, 991, 1005, 1008, 1020, 1034, 1072, 1088, 1100, 1115, 1147, 1193, 1227, 1242, 1254, 1276, 1293, 1357, 1387, 1416, 1441, 1452, 1477, 1488, 1502, 1534, 1610, 1651, 1706, 3033, 3094, 3126, 3134, 3146, 3149, 3169, 3173, 3188, 3207, 3234, 3520
Zero-point energy: 125.9 kcal/mol
Entropy at 298.15 K (vibrations below 60 cm^-1 counted as 60): 434.9 J/(mol K)
Rotational constants (GHz): 2.425, 0.475, 0.440

24
C10H12N2
C 0.7833 0.4171 -1.1595
H -1.2005 1.0008 -0.4686
H 1.1695 -1.6051 -1.7723
H 0.7590 2.5311 -0.7328
N -1.1652 -1.1521 -0.8576
C 2.5764 1.9154 -1.6948
H 3.0057 2.9091 -1.6995
H -0.5016 0.8502 2.6433
C -0.7124 -0.8951 0.5029
C 1.3153 1.7031 -1.1522
H 0.1855 -1.4466 0.7627
C 1.5529 -0.5960 -1.7237
N 3.3258 0.9509 -2.2334
H -0.2425 -0.7784 3.2417
C 2.8026 -0.2790 -2.2391
C -1.0029 -0.0933 2.8641
C -0.5409 0.1454 -0.5570
H -3.4068 -1.3347 0.6680
H -2.1693 -1.0289 -0.9164
C -2.9555 -0.9001 1.5494
C -1.6475 -0.6501 1.6294
H 3.4162 -1.0509 -2.6855
H -3.6117 -0.6879 2.3813
H -1.7354 0.0751 3.6497